## Calculated conformers (isolated molecules, atoms numbered as in the SMILES, hydrogens last, machine-learned potential, ±0.1 kcal/mol)

### C=CC[C@H]1C=C[C@@H](c2ccc(N)cc2)C=C1

conformer: shape | energy above the lowest (kcal/mol)
1: C1-C2-C3-C4 119°; C2-C3-C4-C5 -64°; C6-C7-C8-C9 -132°; C10-C11-N12-H28 -27° | 0.00
2: C1-C2-C3-C4 118°; C2-C3-C4-C5 170°; C6-C7-C8-C9 63°; C10-C11-N12-H28 -28° | 0.22
3: C1-C2-C3-C4 -118°; C2-C3-C4-C5 66°; C6-C7-C8-C9 -120°; C10-C11-N12-H28 27° | 0.22
4: C1-C2-C3-C4 113°; C2-C3-C4-C5 61°; C6-C7-C8-C9 -121°; C10-C11-N12-H28 156° | 0.70
5: C1-C2-C3-C4 10°; C2-C3-C4-C5 70°; C6-C7-C8-C9 60°; C10-C11-N12-H28 -28° | 1.34

### C=CC[C@H]1C=C[C@@H](c2cccs2)C=C1

1: C1-C2-C3-C4 121°; C2-C3-C4-C5 -61°; C6-C7-C8-C9 -119° | 0.00
2: C1-C2-C3-C4 118°; C2-C3-C4-C5 169°; C6-C7-C8-C9 -117° | 0.00
3: C1-C2-C3-C4 121°; C2-C3-C4-C5 -64°; C6-C7-C8-C9 38° | 0.20
4: C1-C2-C3-C4 112°; C2-C3-C4-C5 60°; C6-C7-C8-C9 -118° | 0.46
5: C1-C2-C3-C4 -117°; C2-C3-C4-C5 66°; C6-C7-C8-C9 60° | 0.74

### C=CC[C@H]1C=C[C@H](c2cccs2)C=C1

1: C1-C2-C3-C4 117°; C2-C3-C4-C5 171°; C6-C7-C8-C9 116° | 0.00
2: C1-C2-C3-C4 122°; C2-C3-C4-C5 -61°; C6-C7-C8-C9 117° | 0.26
3: C1-C2-C3-C4 114°; C2-C3-C4-C5 62°; C6-C7-C8-C9 119° | 0.52
4: C1-C2-C3-C4 -122°; C2-C3-C4-C5 -63°; C6-C7-C8-C9 -46° | 0.82
5: C1-C2-C3-C4 122°; C2-C3-C4-C5 -61°; C6-C7-C8-C9 -62° | 0.85

### C=CCC1C=CCC=C1

1: C1-C2-C3-C4 118°; C2-C3-C4-C5 -66° | 0.00
2: C1-C2-C3-C4 -123°; C2-C3-C4-C5 -64° | 0.30
3: C1-C2-C3-C4 114°; C2-C3-C4-C5 62° | 0.48
4: C1-C2-C3-C4 9°; C2-C3-C4-C5 -166° | 1.10
5: C1-C2-C3-C4 0°; C2-C3-C4-C5 64° | 2.28

### CC#C[C@H]1C=C[C@@H](C(=O)O)C=C1

1: C6-C7-C8-O9 125°; C7-C8-O10-H20 -180° | 0.00
2: C6-C7-C8-O9 -117°; C7-C8-O10-H20 0° | 1.25
3: C6-C7-C8-O9 -118°; C7-C8-O10-H20 0° | 1.26
4: C6-C7-C8-O9 120°; C7-C8-O10-H20 0° | 5.64

### CC#C[C@H]1C=C[C@H](C(C)C)C=C1

conformer: shape; energy above the lowest (kcal/mol)
1: C6-C7-C8-C9 169°; 0.00
2: C6-C7-C8-C9 57°; 0.88